## Computed conformers (gas phase, atoms numbered as in the SMILES, hydrogens last, machine-learned potential, ±0.4 kJ/mol)

### N#Cc1cc2nnoc2c(OC(N)=O)n1

conformer,shape,ΔE (kJ/mol)
1,C9-C10-O11-C12 64°; C10-O11-C12-N13 -176°; O11-C12-N13-H17 -171°,0.0
2,C9-C10-O11-C12 178°; C10-O11-C12-N13 -2°; O11-C12-N13-H17 5°; hydrogen bond N13-H···N15 1.93 Å,9.6

### N#Cc1cc2scnc2cc1/N=N/[C@H]1CC[C@H]2CCN[C@]21CCO

conformer,shape,ΔE (kJ/mol)
1,C10-C11-N12-N13 -178°; N12-N13-C14-C15 115°; N20-C21-C22-C23 64°; C21-C22-C23-O24 -64°; C22-C23-O24-H43 31°; hydrogen bond O24-H···N20 1.92 Å,0.0
2,C10-C11-N12-N13 -179°; N12-N13-C14-C15 7°; N20-C21-C22-C23 65°; C21-C22-C23-O24 -70°; C22-C23-O24-H43 149°; hydrogen bond N20-H···O24 2.12 Å; hydrogen bond O24-H···N1 2.02 Å,4.7
3,C10-C11-N12-N13 -160°; N12-N13-C14-C15 100°; N20-C21-C22-C23 49°; C21-C22-C23-O24 -72°; C22-C23-O24-H43 42°; hydrogen bond N20-H···N13 2.26 Å; hydrogen bond O24-H···N20 1.96 Å,5.8
4,C10-C11-N12-N13 47°; N12-N13-C14-C15 112°; N20-C21-C22-C23 79°; C21-C22-C23-O24 86°; C22-C23-O24-H43 -169°; hydrogen bond O24-H···N1 2.15 Å,21.7
5,C10-C11-N12-N13 4°; N12-N13-C14-C15 109°; N20-C21-C22-C23 71°; C21-C22-C23-O24 -169°; C22-C23-O24-H43 -172°,25.4

### N#Cc1cc2scnc2cc1/N=N/[C@H]1CC[C@@H]2CCN[C@]21CCO

conformer,shape,ΔE (kJ/mol)
1,C10-C11-N12-N13 -153°; N12-N13-C14-C15 44°; N20-C21-C22-C23 56°; C21-C22-C23-O24 -69°; C22-C23-O24-H43 48°; hydrogen bond O24-H···N20 1.90 Å,0.0
2,C10-C11-N12-N13 0°; N12-N13-C14-C15 111°; N20-C21-C22-C23 54°; C21-C22-C23-O24 -71°; C22-C23-O24-H43 54°; hydrogen bond O24-H···N20 1.95 Å,4.1
3,C10-C11-N12-N13 -26°; N12-N13-C14-C15 46°; N20-C21-C22-C23 36°; C21-C22-C23-O24 46°; C22-C23-O24-H43 -72°; hydrogen bond O24-H···N20 2.21 Å,15.1
4,C10-C11-N12-N13 27°; N12-N13-C14-C15 117°; N20-C21-C22-C23 36°; C21-C22-C23-O24 50°; C22-C23-O24-H43 -74°,15.8
5,C10-C11-N12-N13 -34°; N12-N13-C14-C15 132°; N20-C21-C22-C23 59°; C21-C22-C23-O24 -75°; C22-C23-O24-H43 -178°; hydrogen bond N20-H···O24 2.13 Å,18.9

### N#Cc1ccc(Br)c(N)c1CCOC(F)(F)F

conformer,shape,ΔE (kJ/mol)
1,C6-C8-N9-H20 -143°; C8-C10-C11-C12 -93°; C10-C11-C12-O13 66°; C11-C12-O13-C14 -177°; C12-O13-C14-F15 60°; hydrogen bond N9-H···O13 2.18 Å,0.0
2,C6-C8-N9-H20 -12°; C8-C10-C11-C12 -93°; C10-C11-C12-O13 67°; C11-C12-O13-C14 -162°; C12-O13-C14-F15 -176°; hydrogen bond N9-H···O13 2.19 Å,0.1
3,C6-C8-N9-H20 -151°; C8-C10-C11-C12 -99°; C10-C11-C12-O13 59°; C11-C12-O13-C14 102°; C12-O13-C14-F15 -179°,6.2
4,C6-C8-N9-H20 155°; C8-C10-C11-C12 -80°; C10-C11-C12-O13 175°; C11-C12-O13-C14 -178°; C12-O13-C14-F15 62°,9.4
5,C6-C8-N9-H20 169°; C8-C10-C11-C12 -95°; C10-C11-C12-O13 58°; C11-C12-O13-C14 98°; C12-O13-C14-F15 63°,10.8